Computed deprotonation enthalpies of CP(C)CC(N)(O)c1ccco1 (gas phase, 298.15 K, machine-learned potential, ±0.02 eV):

{"ion_formed": "CP(C)CC(N)([O-])c1ccco1", "atom": "O", "deprotonation_enthalpy_ev": 15.621}
{"ion_formed": "CP(C)CC([NH-])(O)c1ccco1", "atom": "N", "deprotonation_enthalpy_ev": 16.236}